## Conformers (calculated, gas phase, atoms numbered as in the SMILES, hydrogens last, machine-learned potential, ±0.4 kJ/mol)

### C[C@H](CCC(N)=O)C(C)(C)C

| conformer | shape | ΔE (kJ/mol) |
| --- | --- | --- |
| 1 | C1-C2-C3-C4 78°; C2-C3-C4-C5 70°; C3-C4-C5-N6 -145°; C4-C5-N6-H20 -4°; C1-C2-C8-C9 -166° | 0.00 |
| 2 | C1-C2-C3-C4 60°; C2-C3-C4-C5 63°; C3-C4-C5-N6 -142°; C4-C5-N6-H20 -5°; C1-C2-C8-C9 -60° | 1.96 |
| 3 | C1-C2-C3-C4 55°; C2-C3-C4-C5 -86°; C3-C4-C5-N6 151°; C4-C5-N6-H20 6°; C1-C2-C8-C9 60° | 4.29 |
| 4 | C1-C2-C3-C4 61°; C2-C3-C4-C5 54°; C3-C4-C5-N6 67°; C4-C5-N6-H20 176°; C1-C2-C8-C9 -174° | 4.41 |
| 5 | C1-C2-C3-C4 61°; C2-C3-C4-C5 172°; C3-C4-C5-N6 -179°; C4-C5-N6-H20 174°; C1-C2-C8-C9 -60° | 4.77 |

### C[C@H](CCC(N)=O)S(C)(=O)=O

| conformer | shape | ΔE (kJ/mol) |
| --- | --- | --- |
| 1 | C1-C2-C3-C4 174°; C2-C3-C4-C5 -58°; C3-C4-C5-N6 114°; C4-C5-N6-H20 -173°; C1-C2-S8-C9 -50°; hydrogen bond N6-H···O10 2.16 Å | 0.00 |
| 2 | C1-C2-C3-C4 175°; C2-C3-C4-C5 94°; C3-C4-C5-N6 -157°; C4-C5-N6-H20 172°; C1-C2-S8-C9 66° | 2.60 |
| 3 | C1-C2-C3-C4 -63°; C2-C3-C4-C5 -94°; C3-C4-C5-N6 156°; C4-C5-N6-H20 -29°; C1-C2-S8-C9 -174° | 4.25 |
| 4 | C1-C2-C3-C4 83°; C2-C3-C4-C5 70°; C3-C4-C5-N6 -169°; C4-C5-N6-H20 -175°; C1-C2-S8-C9 -166° | 7.21 |
| 5 | C1-C2-C3-C4 -71°; C2-C3-C4-C5 66°; C3-C4-C5-N6 -120°; C4-C5-N6-H20 173°; C1-C2-S8-C9 -180°; hydrogen bond N6-H···O10 2.22 Å | 7.62 |

### C[C@H](CCC1CC1)C(N)=O

| conformer | shape | ΔE (kJ/mol) |
| --- | --- | --- |
| 1 | C1-C2-C3-C4 178°; C2-C3-C4-C5 -63°; C3-C4-C5-C6 164°; C1-C2-C8-N9 -98°; C2-C8-N9-H24 4° | 0.00 |
| 2 | C1-C2-C3-C4 176°; C2-C3-C4-C5 180°; C3-C4-C5-C6 83°; C1-C2-C8-N9 -111°; C2-C8-N9-H24 -1° | 0.37 |
| 3 | C1-C2-C3-C4 60°; C2-C3-C4-C5 57°; C3-C4-C5-C6 77°; C1-C2-C8-N9 -139°; C2-C8-N9-H24 -171° | 4.61 |
| 4 | C1-C2-C3-C4 -178°; C2-C3-C4-C5 -58°; C3-C4-C5-C6 -148°; C1-C2-C8-N9 56°; C2-C8-N9-H24 -176° | 5.05 |
| 5 | C1-C2-C3-C4 178°; C2-C3-C4-C5 178°; C3-C4-C5-C6 -152°; C1-C2-C8-N9 65°; C2-C8-N9-H24 -11° | 5.29 |